## Vibrations (computed, gas phase, harmonic)

### NC(=O)C[C@@H](F)c1ccc(Cl)cc1, C9H9ClFNO

Harmonic vibrations (cm^-1): 26, 36, 64, 94, 151, 171, 222, 227, 275, 323, 372, 394, 414, 446, 513, 532, 564, 608, 637, 662, 708, 732, 806, 845, 849, 897, 968, 986, 989, 1035, 1056, 1073, 1115, 1120, 1128, 1196, 1200, 1237, 1280, 1308, 1328, 1356, 1394, 1424, 1444, 1477, 1533, 1623, 1631, 1650, 1762, 3056, 3101, 3117, 3192, 3197, 3213, 3215, 3609, 3752
Zero-point energy: 4.546 eV
Entropy at 298.15 K (vibrations below 60 cm^-1 counted as 60): 466.4 J/(mol K)
Rotational constants (GHz): 1.205, 0.376, 0.324

### N[C@@H](F)Cc1ccc(C(F)(F)F)cc1, C9H9F4N

Harmonic vibrations (cm^-1): 10, 42, 54, 84, 128, 173, 238, 293, 314, 373, 394, 406, 412, 430, 461, 511, 569, 584, 604, 645, 688, 747, 781, 809, 813, 853, 859, 884, 943, 979, 993, 1003, 1040, 1091, 1129, 1153, 1176, 1197, 1208, 1209, 1234, 1274, 1338, 1354, 1359, 1367, 1383, 1448, 1455, 1484, 1561, 1629, 1669, 1672, 3066, 3101, 3119, 3185, 3196, 3209, 3213, 3529, 3624
Zero-point energy: 4.696 eV
Entropy at 298.15 K (vibrations below 60 cm^-1 counted as 60): 467.8 J/(mol K)
Rotational constants (GHz): 1.677, 0.310, 0.299

### N[C@@H](F)Cc1cccs1, C6H8FNS

Harmonic vibrations (cm^-1): 29, 91, 105, 261, 264, 369, 416, 449, 503, 528, 580, 661, 712, 739, 764, 808, 848, 857, 874, 915, 925, 1002, 1063, 1097, 1140, 1177, 1221, 1260, 1302, 1369, 1376, 1400, 1453, 1475, 1483, 1577, 1667, 3066, 3098, 3119, 3207, 3225, 3255, 3525, 3622
Zero-point energy: 3.650 eV
Entropy at 298.15 K (vibrations below 60 cm^-1 counted as 60): 385.3 J/(mol K)
Rotational constants (GHz): 2.663, 1.006, 0.858

### NC[C@@H](F)B(O)O, C2H7BFNO2

Harmonic vibrations (cm^-1): 66, 159, 188, 254, 295, 328, 380, 463, 586, 643, 689, 798, 860, 917, 951, 976, 1033, 1041, 1108, 1172, 1203, 1271, 1332, 1356, 1420, 1443, 1481, 1502, 1654, 3019, 3078, 3083, 3503, 3514, 3595, 3851
Zero-point energy: 3.051 eV
Entropy at 298.15 K (vibrations below 60 cm^-1 counted as 60): 356.7 J/(mol K)
Rotational constants (GHz): 3.678, 2.049, 1.593